## Calculated geometry of C=C/C=C(\C(=O)C(C)C)N(C)C, C10H17NO (isolated molecules, Å, at the energy minimum)

Rotational constants (GHz): 0.987, 0.771, 0.541

29
C=C/C=C(\C(=O)C(C)C)N(C)C C10H17NO
H -1.9595 1.4038 -2.6987
C 0.5510 1.1234 -2.2704
H 2.5400 0.7769 2.4642
O 1.8865 -0.9100 0.5290
H -0.0155 0.4081 2.7962
H -1.7245 -1.7150 -1.0608
H 2.2636 2.5070 2.2183
H 0.7567 0.4210 -3.0869
C -0.1764 1.2023 2.0663
C -1.3511 -3.7027 0.6338
H -2.1976 -3.8600 -0.0218
C -0.5957 -2.5989 0.5434
H -1.7178 -0.3430 -2.8695
H 0.7362 2.0104 0.3188
H -2.5849 0.3059 -1.4609
N -0.5282 0.6494 -1.4121
H -0.2304 2.1490 2.6020
H 3.1169 1.5517 0.9982
C 1.0064 -0.0976 0.3346
H -1.1326 1.0292 1.5750
H 0.2546 -2.4799 1.1997
C 0.9735 1.2402 1.0547
C -1.7623 0.4853 -2.1498
C -0.8612 -1.5538 -0.4271
C -0.1622 -0.4040 -0.5642
H 1.4673 1.2488 -1.6973
H -1.1320 -4.4722 1.3585
C 2.3040 1.5378 1.7226
H 0.2753 2.0869 -2.6955